**Tautomeric equilibria, computed (isolated molecules, 298.15 K, from a machine-learned potential, ±3 kJ/mol)**

tautomer A,tautomer B,ΔH (A to B) (kJ/mol),ΔG (A to B) (kJ/mol),B at equilibrium (%)
CS(=O)(=O)CNC(O)=NCc1ccccc1,CS(=O)(=O)CNC(=O)NCc1ccccc1,-72,-72,>99
CS(=O)(=O)CN=C(O)NCc1ccccc1,CS(=O)(=O)CNC(=O)NCc1ccccc1,-52,-53,>99
N#CCCCCC=[N+]([O-])O,N#CCCCCC[N+](=O)[O-],-47,-45,>99
N#CCC(O)=C1CO1,N#CCC(=O)C1CO1,-78,-76,>99
N#CC=C(O)C1CO1,N#CCC(=O)C1CO1,-8,-10,98
N=C(N=C(O)c1ccccc1)C(N)O,NC(=O)C(N)NC(=O)c1ccccc1,-93,-96,>99
N=C(O)C(N)N=C(O)c1ccccc1,NC(=O)C(N)NC(=O)c1ccccc1,-103,-106,>99
NC(O)=C(N)NC(=O)c1ccccc1,NC(=O)C(N)NC(=O)c1ccccc1,-99,-101,>99
N=C(O)C(N)NC(=O)c1ccccc1,NC(=O)C(N)NC(=O)c1ccccc1,-65,-66,>99